Calculated positions (Å), relaxed molecules. Atoms in no particular order

atom x y z
H1 1.045 0.291 2.864
C2 0.344 -1.379 -2.230
C3 -0.549 -0.605 -0.010
H4 -1.572 -1.839 -1.438
H5 0.336 -2.195 -2.951
N6 -0.428 2.497 2.864
O7 0.322 2.355 3.818
H8 0.987 -1.533 1.168
H9 -2.068 0.570 -0.969
C10 -1.351 1.529 0.802
O11 -1.148 3.467 2.679
C12 1.782 -1.157 -1.782
C13 0.376 0.333 2.021
O14 2.309 0.035 -2.066
H15 -1.990 2.394 0.724
C16 -0.467 1.420 1.865
H17 -0.221 -2.632 -0.625
O18 2.386 -2.013 -1.202
C19 0.330 -0.680 1.072
F20 -0.118 -0.240 -2.891
C21 -1.385 0.506 -0.134
C22 -0.564 -1.690 -1.052
H23 1.643 0.564 -2.524

Bonds of each atom but hydrogen, with their lengths:
C2: H5 1.089, C12 1.522, F20 1.396, C22 1.519
C3: C19 1.396, C21 1.396, C22 1.504
N6: O7 1.222, O11 1.222, C16 1.470
O7: N6 1.222
C10: H15 1.078, C16 1.387, C21 1.387
O11: N6 1.222
C12: C2 1.522, O14 1.334, O18 1.197
C13: H1 1.077, C16 1.384, C19 1.389
O14: C12 1.334, H23 0.966
C16: N6 1.470, C10 1.387, C13 1.384
O18: C12 1.197
C19: C3 1.396, H8 1.081, C13 1.389
F20: C2 1.396
C21: C3 1.396, H9 1.081, C10 1.387
C22: C2 1.519, C3 1.504, H4 1.090, H17 1.090

Double bonds: N6=O11, C12=O18
Aromatic bonds: C3:C19, C3:C21, C10:C16, C10:C21, C13:C16, C13:C19

SMILES: O=C(O)[C@H](F)Cc1ccc([N+](=O)[O-])cc1

Atoms in the order of the SMILES: O18, C12, O14, C2, F20, C22, C3, C19, C13, C16, N6, O11, O7, C10, C21

---

atom x y z
C1 -1.214 -0.030 -3.165
C2 -2.158 -0.901 -2.396
H3 -2.388 -2.413 -3.846
H4 1.184 -1.219 -0.338
C5 0.884 0.271 1.214
H6 -1.185 -0.342 -4.210
H7 2.125 -1.370 1.815
H8 -1.540 1.011 -3.131
H9 -3.292 -2.673 -2.254
H10 -0.089 1.450 -1.094
C11 1.785 -0.032 3.448
H12 -0.094 2.789 3.284
H13 0.863 0.483 -3.242
C14 1.161 1.145 3.862
H15 2.374 -0.601 4.151
C16 -2.634 -2.060 -2.853
C17 0.285 0.438 -1.206
C18 1.298 1.595 5.216
H19 -2.423 -0.577 -1.397
C20 0.214 -0.119 -2.601
N21 1.410 1.959 6.310
C22 0.258 1.446 1.648
H23 0.001 -2.029 -2.412
C24 0.784 -0.228 -0.162
C25 1.640 -0.458 2.137
C26 0.393 1.882 2.955
O27 0.708 -1.438 -2.693
H28 -0.349 2.022 0.965

Bonds of each atom but hydrogen, with their lengths:
C1: C2 1.497, H6 1.091, H8 1.091, C20 1.538
C2: C1 1.497, C16 1.334, H19 1.083
C5: C22 1.400, C24 1.467, C25 1.398
C11: C14 1.395, H15 1.079, C25 1.386
C14: C11 1.395, C18 1.433, C26 1.398
C16: C2 1.334, H3 1.082, H9 1.081
C17: H10 1.085, C20 1.504, C24 1.335
C18: C14 1.433, N21 1.158
C20: C1 1.538, H13 1.093, C17 1.504, O27 1.411
N21: C18 1.158
C22: C5 1.400, C26 1.384, H28 1.080
C24: H4 1.083, C5 1.467, C17 1.335
C25: C5 1.398, H7 1.082, C11 1.386
C26: H12 1.081, C14 1.398, C22 1.384
O27: C20 1.411, H23 0.963

Double bonds: C2=C16, C17=C24
Triple bond: C18#N21
Aromatic bonds: C5:C22, C5:C25, C11:C14, C11:C25, C14:C26, C22:C26

SMILES: C=CC[C@H](O)/C=C/c1ccc(C#N)cc1

Atoms in the order of the SMILES: C16, C2, C1, C20, O27, C17, C24, C5, C25, C11, C14, C18, N21, C26, C22